Bond lengths and angles (computed, gas phase, atoms numbered as in the SMILES, hydrogens last):

C/C(=C/B(O)O)[Si](C)(C)C:

bond,length (Å)
C1-C2,1.511
C2=C3,1.351
C3-B4,1.555
B4-O5,1.371
B4-O6,1.364
C2-Si7,1.900
Si7-C8,1.866
Si7-C9,1.866
Si7-C10,1.875
C1-H11,1.091
C1-H12,1.090
C1-H13,1.091
C3-H14,1.094
O5-H15,0.957
O6-H16,0.960
C8-H17,1.091
C8-H18,1.092
C8-H19,1.087
C9-H20,1.087
C9-H21,1.092
C9-H22,1.091
C10-H23,1.091
C10-H24,1.091
C10-H25,1.092

angle,value (degrees)
C1-C2-C3,118.3
C1-C2-Si7,115.4
C3-C2-Si7,126.3
C2-C3-B4,130.2
C3-B4-O5,121.0
C3-B4-O6,122.4
O5-B4-O6,116.5
C2-Si7-C8,111.0
C2-Si7-C9,111.1
C2-Si7-C10,107.3
C8-Si7-C9,112.5
C8-Si7-C10,107.2
C9-Si7-C10,107.4

C/C(=C\B(O)O)[Si](C)(C)C:

bond,length (Å)
C1-C2,1.507
C2=C3,1.351
C3-B4,1.561
B4-O5,1.372
B4-O6,1.364
C2-Si7,1.880
Si7-C8,1.870
Si7-C9,1.870
Si7-C10,1.867
C1-H11,1.085
C1-H12,1.092
C1-H13,1.092
C3-H14,1.091
O5-H15,0.957
O6-H16,0.960
C8-H17,1.091
C8-H18,1.091
C8-H19,1.091
C9-H20,1.091
C9-H21,1.091
C9-H22,1.091
C10-H23,1.091
C10-H24,1.091
C10-H25,1.091

angle,value (degrees)
C1-C2-C3,123.4
C1-C2-Si7,116.1
C3-C2-Si7,120.4
C2-C3-B4,129.9
C3-B4-O5,120.5
C3-B4-O6,123.1
O5-B4-O6,116.4
C2-Si7-C8,108.7
C2-Si7-C9,109.0
C2-Si7-C10,110.7
C8-Si7-C9,109.2
C8-Si7-C10,109.7
C9-Si7-C10,109.5

C/C(=C/B(O)O)c1ccc(C(F)(F)F)cc1:

bond,length (Å)
C1-C2,1.503
C2=C3,1.344
C3-B4,1.562
B4-O5,1.365
B4-O6,1.364
C2-C7,1.489
C7:C8,1.396
C8:C9,1.391
C9:C10,1.389
C10-C11,1.500
C11-F12,1.338
C11-F13,1.336
C11-F14,1.341
C10:C15,1.392
C15:C16,1.387
C16:C7,1.398
C1-H17,1.087
C1-H18,1.091
C1-H19,1.091
C3-H20,1.086
O5-H21,0.959
O6-H22,0.960
C8-H23,1.081
C9-H24,1.080
C15-H25,1.080
C16-H26,1.082

angle,value (degrees)
C1-C2-C3,122.8
C1-C2-C7,114.3
C3-C2-C7,123.0
C2-C3-B4,128.8
C3-B4-O5,126.5
C3-B4-O6,115.9
O5-B4-O6,117.5
C2-C7-C8,120.8
C2-C7-C16,120.4
C8-C7-C16,118.8
C7-C8-C9,120.7
C8-C9-C10,119.6
C9-C10-C11,120.1
C9-C10-C15,120.4

C/C(=C\B(O)O)c1ccc(C(F)(F)F)cc1:

bond,length (Å)
C1-C2,1.502
C2=C3,1.349
C3-B4,1.557
B4-O5,1.371
B4-O6,1.363
C2-C7,1.485
C7:C8,1.397
C8:C9,1.390
C9:C10,1.388
C10-C11,1.498
C11-F12,1.336
C11-F13,1.342
C11-F14,1.339
C10:C15,1.392
C15:C16,1.386
C16:C7,1.400
C1-H17,1.083
C1-H18,1.090
C1-H19,1.092
C3-H20,1.088
O5-H21,0.957
O6-H22,0.960
C8-H23,1.080
C9-H24,1.080
C15-H25,1.081
C16-H26,1.081

angle,value (degrees)
C1-C2-C3,124.0
C1-C2-C7,116.0
C3-C2-C7,120.0
C2-C3-B4,129.4
C3-B4-O5,120.7
C3-B4-O6,122.9
O5-B4-O6,116.5
C2-C7-C8,120.8
C2-C7-C16,121.0
C8-C7-C16,118.2
C7-C8-C9,121.1
C8-C9-C10,119.8
C9-C10-C11,120.6
C9-C10-C15,120.1

C/C(=C\B(O)O)c1ccc(Cl)cc1:

bond,length (Å)
C1-C2,1.503
C2=C3,1.350
C3-B4,1.556
B4-O5,1.372
B4-O6,1.364
C2-C7,1.484
C7:C8,1.398
C8:C9,1.389
C9:C10,1.387
C10-Cl11,1.730
C10:C12,1.389
C12:C13,1.387
C13:C7,1.399
C1-H14,1.090
C1-H15,1.092
C1-H16,1.083
C3-H17,1.088
O5-H18,0.956
O6-H19,0.960
C8-H20,1.080
C9-H21,1.080
C12-H22,1.080
C13-H23,1.081

angle,value (degrees)
C1-C2-C3,123.6
C1-C2-C7,116.1
C3-C2-C7,120.4
C2-C3-B4,129.4
C3-B4-O5,120.6
C3-B4-O6,123.0
O5-B4-O6,116.4
C2-C7-C8,120.8
C2-C7-C13,121.3
C8-C7-C13,117.9
C7-C8-C9,121.4
C8-C9-C10,119.2
C9-C10-Cl11,119.7
C9-C10-C12,120.8

C/C(=C/B(O)O)c1ccco1:

bond,length (Å)
C1-C2,1.508
C2=C3,1.352
C3-B4,1.566
B4-O5,1.358
B4-O6,1.368
C2-C7,1.454
C7:C8,1.365
C8:C9,1.428
C9:C10,1.352
C10:O11,1.362
O11:C7,1.370
C1-H12,1.091
C1-H13,1.091
C1-H14,1.086
C3-H15,1.087
O5-H16,0.961
O6-H17,0.959
C8-H18,1.075
C9-H19,1.075
C10-H20,1.074

angle,value (degrees)
C1-C2-C3,120.0
C1-C2-C7,112.4
C3-C2-C7,127.5
C2-C3-B4,135.5
C3-B4-O5,128.5
C3-B4-O6,113.8
O5-B4-O6,117.7
C2-C7-C8,130.3
C2-C7-O11,120.9
C8-C7-O11,108.8
C7-C8-C9,107.2
C8-C9-C10,106.1
C9-C10-O11,110.4
C10-O11-C7,107.6